**Conformers (calculated, gas phase, atoms numbered as in the SMILES, hydrogens last, ±0.4 kJ/mol)**

CSc1cc2cccc(S)c2[nH]1:

| conformer | shape | ΔE (kJ/mol) |
| --- | --- | --- |
| 1 | C1-S2-C3-C4 100°; C8-C9-S10-H20 101° | 0.00 |
| 2 | C1-S2-C3-C4 -1°; C8-C9-S10-H20 -102° | 1.08 |

CSc1cccc2cc(C(C)(C)C)[nH]c12:

| conformer | shape | ΔE (kJ/mol) |
| --- | --- | --- |
| 1 | C1-S2-C3-C4 -96°; C8-C9-C10-C11 -118° | 0.00 |
| 2 | C1-S2-C3-C4 -96°; C8-C9-C10-C11 175° | 4.94 |

CSc1cccc2cc(C(C)C)[nH]c12:

| conformer | shape | ΔE (kJ/mol) |
| --- | --- | --- |
| 1 | C1-S2-C3-C4 94°; C8-C9-C10-C11 -118° | 0.00 |
| 2 | C1-S2-C3-C4 -92°; C8-C9-C10-C11 -64° | 3.54 |

CSc1cccc2cc(C=O)[nH]c12:

| conformer | shape | ΔE (kJ/mol) |
| --- | --- | --- |
| 1 | C1-S2-C3-C4 -100°; C8-C9-C10-O11 -180° | 0.00 |
| 2 | C1-S2-C3-C4 -93°; C8-C9-C10-O11 1° | 15.56 |